# Tautomers (computed, isolated molecules, 298.15 K, ±2 kJ/mol)

tautomer A	tautomer B	ΔH (A to B) (kJ/mol)	ΔG (A to B) (kJ/mol)	B at equilibrium (%)
COC(=O)C1CC(S(C)(=O)=O)C(=O)O1	COC(=O)C1CC(S(C)(=O)=O)=C(O)O1	63.7	65.6	<1
COC(=O)C1CC(S(C)(=O)=O)C(=O)O1	COC(O)=C1CC(S(C)(=O)=O)=C(O)O1	168.7	167.1	<1
COC(=O)C1CC(S(C)(=O)=O)C(=O)O1	COC(O)=C1CC(S(C)(=O)=O)C(=O)O1	108.6	106.8	<1
COC(=O)C1CC(S(C)(=O)=O)OC1=O	COC(O)=C1CC(S(C)(=O)=O)OC1=O	52.2	55.3	<1
COC(=O)C1CC(S(C)(=O)=O)OC1=O	COC(=O)C1=C(O)OC(S(C)(=O)=O)C1	45.1	47.4	<1
COC(=O)C1CC(S)OC1=O	COC(O)=C1CC(S)OC1=O	43.1	46.0	<1
COC(=O)C1CC(S)OC1=O	COC(=O)C1=C(O)OC(S)C1	38.1	40.6	<1
COC(=O)C1CC(SC)C(=O)O1	COC(=O)C1CC(SC)=C(O)O1	83.1	80.9	<1
COC(=O)C1CC(SC)C(=O)O1	COC(O)=C1CC(SC)C(=O)O1	105.4	102.9	<1
COC(=O)C1CC(SC)C(=O)O1	COC(O)=C1CC(SC)=C(O)O1	188.4	183.8	<1